Computed reaction enthalpies from bond strengths (gas phase, 298.15 K, bond dissociation enthalpies in kcal/mol, ±0.5 kcal/mol):

C=CN1CCC(N)CC1 + water, O -> NC1CCN(O)CC1 + ethylene, C=C
Broken: N-C in C=CN1CCC(N)CC1 97.3, O-H in water, O 118.6
Formed: N-O in NC1CCN(O)CC1 63.7, C-H in ethylene, C=C 110.5
ΔH = 215.9 - 174.2 = 41.7 kcal/mol

C#CC(O)CC(C)=O + hydrogen fluoride, F -> C#CC(F)CC(C)=O + water, O
Broken: C-O in C#CC(O)CC(C)=O 84.0, F-H in hydrogen fluoride, F 136.3
Formed: C-F in C#CC(F)CC(C)=O 99.6, O-H in water, O 118.6
ΔH = 220.3 - 218.2 = 2.1 kcal/mol

C#CCCCS + ammonia, N -> aminoacetylene, C#CN + CCCS
Broken: C-C in C#CCCCS 125.7, N-H in ammonia, N 107.2
Formed: C-N in aminoacetylene, C#CN 120.8, C-H in CCCS 101.4
ΔH = 232.9 - 222.2 = 10.7 kcal/mol